Geometry, calculated (gas phase, Å, at the energy minimum)

C=CO[C@H](/C=N\C1CC1)c1snnc1N(/C=N\O)C(C)=O, C12H15N5O3S

36
C12H15N5O3S
H 1.094 -0.905 -1.753
H 4.125 -2.708 -0.717
H -3.066 2.098 0.312
N -2.878 0.180 -1.348
H 1.905 0.809 -0.387
C 0.635 -0.978 -0.761
N 0.307 1.173 -3.448
C -0.842 -0.804 -0.918
O 0.828 -2.291 -0.253
H -0.280 1.170 3.411
C 0.220 -0.555 2.128
C 2.098 -2.782 -0.302
C -0.461 0.113 3.297
H -1.456 -0.227 3.543
N -3.268 -1.029 -1.150
H 0.489 -1.788 3.948
S -1.974 -2.054 -0.827
C 1.247 0.110 0.123
H -0.308 -1.360 1.637
H 1.635 -0.367 3.805
N 1.066 0.294 1.366
H -1.681 1.481 1.209
H 3.209 -1.152 -1.107
O -0.594 0.124 -3.694
H 2.113 -3.793 0.076
C -1.170 2.658 -0.503
N -0.956 1.610 -1.429
H -2.088 3.212 1.302
H 0.672 2.676 -2.176
C 0.689 -0.811 3.538
O -0.637 3.728 -0.669
C 0.043 1.823 -2.380
C -2.064 2.340 0.659
C -1.531 0.340 -1.226
C 3.194 -2.166 -0.740
H -0.319 -0.170 -4.565

Rotational constants (GHz): 0.343, 0.275, 0.241

C=CO[C@H](CCO)c1ncc(NC)c2c(NN)cccc12, C15H20N4O2

41
C15H20N4O2
C 3.695 0.734 -2.372
C -2.092 2.390 0.111
C 0.838 -1.271 3.049
N 2.344 1.231 -2.232
H -4.116 -2.598 1.126
C -0.661 -1.294 2.768
C -0.957 -1.684 1.320
N 0.505 3.203 -2.421
H 1.006 -1.176 4.120
C 0.223 1.202 -0.986
C 1.461 0.591 -1.386
C -1.334 3.068 -0.859
N 0.285 2.711 -3.753
H -1.080 -0.306 2.971
C -2.668 -3.853 2.010
H -1.639 4.051 -1.195
C -0.207 -0.822 0.330
H 3.700 -0.228 -2.884
O -2.359 -1.645 1.050
H -2.965 2.865 0.537
H -2.364 0.569 1.175
N 0.921 -1.364 -0.075
H -0.662 2.347 -3.820
H 4.256 1.439 -2.979
O 1.488 -2.460 2.639
C -1.752 1.117 0.478
H -3.398 -4.624 2.195
H -0.598 -2.696 1.142
H 2.236 2.236 -2.232
C 1.743 -0.668 -0.890
H 1.544 -2.422 1.674
C -3.082 -2.737 1.408
C -0.213 2.495 -1.414
H 0.915 1.926 -3.876
H -1.154 -2.008 3.427
H 4.202 0.612 -1.410
H 2.666 -1.164 -1.146
H 1.294 -0.402 2.565
C -0.597 0.493 -0.063
H -1.651 -4.031 2.322
H 0.224 4.173 -2.421

Rotational constants (GHz): 0.499, 0.213, 0.172

C=CO[C@H](N)[C@H]1SCN(C)[C@H]1NC(C)=O, C9H17N3O2S

32
C9H17N3O2S
H -1.718 -4.089 1.222
H 1.644 -2.485 -0.815
C -1.584 -3.127 0.748
C 0.159 0.991 0.432
H -1.022 -0.291 -3.465
C -0.170 -0.398 1.030
N 1.450 1.413 0.950
C 1.451 1.140 2.370
H 2.461 1.196 2.771
H -0.534 -1.482 -0.794
H -3.595 -2.899 0.327
H 1.052 0.572 -1.389
H 2.697 3.078 1.072
N 0.222 1.004 -1.010
S 0.825 -0.548 2.550
H 2.067 -1.587 0.495
O -0.268 -2.789 0.756
H -1.419 1.397 -3.752
H 0.280 0.911 -3.546
O -2.031 1.041 -1.229
H 1.692 3.004 -0.380
H 0.806 1.835 2.925
N 1.464 -1.623 -0.319
H -2.553 -1.472 -0.211
C -0.743 0.734 -3.222
C 1.711 2.822 0.691
C -2.619 -2.446 0.251
H -0.643 1.682 0.721
C -0.928 0.942 -1.740
H -1.222 -0.429 1.297
C 0.101 -1.570 0.091
H 0.966 3.472 1.171

Rotational constants (GHz): 0.589, 0.544, 0.345

C=CO[C@H](N)[C@@H]1SCN(C)[C@H]1NC(C)=O, C9H17N3O2S

32
C9H17N3O2S
C -3.585 -0.902 -2.141
C 3.665 0.664 -1.230
C 1.559 0.086 -0.309
H -3.972 -1.918 -2.152
H -0.553 -1.030 0.607
N -1.202 0.711 1.633
H -0.097 0.753 -1.447
C -1.392 -0.155 2.786
O -1.315 -1.591 -1.826
O 2.321 0.785 -1.306
H 2.025 0.296 0.658
H -3.428 -0.594 -3.172
N -2.153 -0.125 -0.337
H 2.393 -1.719 -0.706
H -4.312 -0.243 -1.672
H -0.643 2.543 2.493
H -1.726 0.441 3.634
N 1.484 -1.326 -0.510
H 0.837 -1.560 -1.256
C 0.175 0.725 -0.394
H 4.138 1.229 -2.021
C -2.254 -0.908 -1.434
C -0.222 1.755 1.871
H -2.877 0.525 -0.086
H 0.687 1.371 2.355
S 0.173 2.418 0.248
C 4.389 -0.030 -0.347
H -2.162 -0.890 2.563
H 3.966 -0.612 0.457
C -0.909 -0.017 0.407
H -0.473 -0.684 3.069
H 5.463 0.002 -0.435

Rotational constants (GHz): 0.681, 0.399, 0.314

C=CO[C@H](Oc1ncns1)[C@H](/C=N\O)[C@@H]1CC[C@H](N)CO1, C12H18N4O4S

39
C12H18N4O4S
C 2.332 1.854 2.461
H -3.292 -0.789 -1.359
H -1.100 2.627 1.482
N -1.547 3.611 -0.173
H -1.446 -0.624 -3.190
H -0.048 -1.712 -3.078
C -0.932 2.660 0.413
H -3.089 -1.974 -0.076
H 0.460 0.465 1.530
N 2.412 -3.380 0.292
N -0.772 -2.969 -0.853
C -1.636 -2.119 -1.666
C -0.049 1.640 -0.248
H -1.063 -0.821 0.722
O 1.920 0.301 0.094
C 1.960 -0.995 0.372
C -0.791 -1.165 -2.496
S 2.740 -2.089 -0.700
H 2.222 0.836 2.818
O -1.291 3.609 -1.553
H -1.765 4.391 -1.847
H -2.392 0.349 0.635
C -2.547 -1.307 -0.749
H -1.610 1.100 -1.585
C 1.745 -2.917 1.316
O 1.578 2.173 1.359
H 1.416 -3.593 2.092
H -1.315 -3.686 -0.391
C 3.122 2.751 3.035
N 1.468 -1.583 1.426
H 3.214 3.751 2.639
C -1.732 -0.289 0.045
H -0.080 -3.441 -1.423
H 0.530 2.130 -1.032
H 3.682 2.475 3.912
C -0.919 0.567 -0.918
H -2.256 -2.687 -2.372
O -0.063 -0.244 -1.708
C 0.931 1.092 0.773

Rotational constants (GHz): 0.342, 0.277, 0.179

C=CO[C@](S)(C#Cc1nnno1)SCC#N, C8H6N4O2S2

22
C8H6N4O2S2
N 3.379 2.704 -3.067
H -3.679 0.670 0.609
O 3.641 0.938 -1.869
H -1.873 -0.412 2.861
C -2.168 0.030 1.921
C -0.041 -1.534 -1.860
H -1.712 -1.135 -0.648
N 4.172 1.754 -2.897
C 0.092 -0.170 1.244
N 0.648 -1.273 -2.751
C 1.696 1.008 -0.522
N 2.295 2.637 -2.224
H -1.341 -2.846 -0.880
C 2.513 1.556 -1.536
S -0.024 -1.954 0.853
C -3.429 0.204 1.550
S 0.876 -0.072 2.892
H -4.222 -0.101 2.214
O -1.145 0.488 1.123
C 0.985 0.501 0.307
H 0.240 -1.133 3.407
C -0.905 -1.860 -0.729

Rotational constants (GHz): 0.713, 0.248, 0.227